**Enthalpies of isomers (computed, isolated molecules, 298.15 K, ±1.2 kJ/mol)**

C3H5F2N

| isomer | ΔH relative to the lowest isomer listed (kJ/mol) |
| --- | --- |
| FC(F)N1CC1 | 0.0 |
| FC(F)[C@@H]1CN1 | 0.3 |

C16H26N4O

| isomer | ΔH relative to the lowest isomer listed (kJ/mol) |
| --- | --- |
| CC[C@@H]1CC[C@@H]2[C@H](C1)C[C@@H]2CC(=O)c1n[nH]nc1N(C)C | 0.0 |
| CC[C@@H]1CC[C@@H]2[C@@H](CC(=O)c3n[nH]nc3N(C)C)C[C@@H]2C1 | 9.8 |
| CC[C@@H]1CC[C@H]2[C@@H](CC(=O)c3n[nH]nc3N(C)C)C[C@@H]2C1 | 25.8 |
| CC[C@@H]1CC[C@@H]2[C@H](CC(=O)c3n[nH]nc3N(C)C)C[C@H]2C1 | 34.7 |

C8H12O3S

| isomer | ΔH relative to the lowest isomer listed (kJ/mol) |
| --- | --- |
| C=C[C@@H](COC)S/C=C/C(=O)O | 0.0 |
| C=C[C@@H](COC)S/C=C\C(=O)O | 2.0 |